**Computed electron affinities of radicals (isolated molecules, 298.15 K, from a machine-learned potential, ±1.9 kJ/mol)**

radical: anion, electron affinity (kJ/mol)
- C=COC(=O)CC[NH]: C=COC(=O)CC[NH-], 112.0
- C=COC(=O)C[NH]: C=COC(=O)C[NH-], 121.5
- C=COC(=O)[CH]N: C=COC(=O)[CH-]N, 130.9
- C=COC(=O)[CH]OC: C=COC(=O)[CH-]OC, 165.8
- C=COC(=O)[CH]CC: C=COC(=O)[CH-]CC, 189.5
- C=COC(=O)[CH]S: C=COC(=O)[CH-]S, 194.7
- C=COC(=O)[CH]SC: C=COC(=O)[CH-]SC, 199.8
- C=COC(=O)[CH]CN: C=COC(=O)[CH-]CN, 209.1
- C=COC(=O)CC[O]: C=COC(=O)CC[O-], 220.2
- C=COC(=O)[CH]Cl: C=COC(=O)[CH-]Cl, 220.3
- C=COC(=O)[CH]CO: C=COC(=O)[CH-]CO, 225.1
- C=COC(=O)C[S]: C=COC(=O)C[S-], 244.5